Reaction thermochemistry (calculated, isolated molecules, 298.15 K, machine-learned potential, ±0.8 kcal/mol)

| reaction | ΔH (kcal/mol) | Gibbs energy of reaction (kcal/mol) |
| --- | --- | --- |
| c1cc2c(o1)CCOC2 + O[N+](=O)[O-] ⇌ O=[N+]([O-])c1coc2c1COCC2 + O | -28.5 | -27.2 |
| c1cc2c(o1)CCOC2 + ClCl ⇌ Clc1cc2c(o1)CCOC2 + Cl | -26.6 | -26.2 |
| c1cc2c(o1)CCOC2 + O[N+](=O)[O-] ⇌ O=[N+]([O-])c1cc2c(o1)CCOC2 + O | -26.2 | -24.9 |
| c1cc2c(o1)CCOC2 + ClCl ⇌ Clc1coc2c1COCC2 + Cl | -26.6 | -26.3 |
| C=CC(CC(C=C)C1CO1)c1ccc(N)cc1 + O[N+](=O)[O-] ⇌ C=CC(CC(C=C)C1CO1)c1ccc(N)c([N+](=O)[O-])c1 + O | -32.2 | -30.8 |
| C=CC(CC(C=C)C1CO1)c1ccc(N)cc1 + Cl ⇌ C=CC(CC(CCCl)c1ccc(N)cc1)C1CO1 | -14.6 | -3.8 |
| C=CC(CC(C=C)C1CO1)c1ccc(N)cc1 + C ⇌ C=C + C=CC(CC(C)c1ccc(N)cc1)C1CO1 | 4.9 | 4.0 |
| C=CC(CC(C=C)C1CO1)c1ccc(N)cc1 + ClCl ⇌ C=CC(c1ccc(N)cc1)C(Cl)C(C=C)C1CO1 + Cl | -28.0 | -27.0 |